Calculated isomers (gas phase, 298.15 K, machine-learned potential, ±1 kJ/mol)

C13H19N3OS2

isomer: enthalpy above the lowest of these (kJ/mol)
CC(=O)NC[C@@]12C[C@@H]([C@@H](C)c3cnns3)[C@@H]1CCS2: 0
CC(=O)NC[C@@]12C[C@H]([C@@H](C)c3cnns3)[C@@H]1CCS2: 7
CC(=O)NC[C@@]12C[C@@H]([C@H](C)c3cnns3)[C@H]1CCS2: 102
CC(=O)NC[C@@]12C[C@@H]([C@@H](C)c3cnns3)[C@H]1CCS2: 103

C8H15N

C1CC[C@@H]2CNC[C@H]2C1: 0
C1CC[C@H]2CNC[C@H]2C1: 1